Geometry and vibrations (computed, isolated molecules, Å, at the energy minimum)

**CN(C)c1ncccc1COC(F)(F)F, C9H11F3N2O**

Harmonic vibrations (cm^-1): 20, 44, 70, 82, 123, 144, 166, 192, 231, 250, 284, 325, 347, 385, 427, 442, 487, 526, 553, 574, 604, 626, 627, 686, 750, 802, 809, 868, 910, 972, 982, 993, 1002, 1050, 1084, 1087, 1122, 1128, 1178, 1185, 1194, 1228, 1238, 1260, 1271, 1301, 1308, 1317, 1380, 1431, 1451, 1460, 1488, 1493, 1497, 1509, 1511, 1528, 1539, 1619, 1644, 2988, 3012, 3073, 3092, 3096, 3135, 3154, 3173, 3179, 3180, 3218
Zero-point energy: 125.9 kcal/mol
Entropy at 298.15 K (vibrations below 60 cm^-1 counted as 60): 494.6 J/(mol K)
Rotational constants (GHz): 1.008, 0.366, 0.291

26
C9H11F3N2O
C 1.883 -2.205 -0.818
N 0.750 -1.346 -0.509
C -0.236 -2.060 0.298
C 1.079 -0.060 -0.068
N 2.351 0.168 0.262
C 2.699 1.392 0.669
C 1.810 2.445 0.786
C 0.495 2.218 0.396
C 0.107 0.966 -0.053
C -1.271 0.780 -0.599
O -2.187 0.581 0.510
C -3.469 0.445 0.155
F -3.943 1.519 -0.489
F -4.188 0.267 1.248
F -3.671 -0.603 -0.655
H 1.500 -3.091 -1.322
H 2.575 -1.688 -1.474
H 2.428 -2.511 0.080
H -0.662 -2.871 -0.291
H 0.231 -2.489 1.192
H -1.036 -1.403 0.618
H 3.745 1.524 0.915
H 2.138 3.412 1.135
H -0.231 3.021 0.411
H -1.314 -0.083 -1.261
H -1.585 1.673 -1.136

**CS[C@H]1CC[C@H]2CC[C@H](Cc3cccnn3)CC[C@H]2C1, C17H26N2S**

Harmonic vibrations (cm^-1): 24, 28, 39, 59, 82, 88, 104, 156, 170, 183, 212, 231, 240, 266, 280, 321, 328, 355, 364, 372, 378, 391, 438, 469, 514, 531, 553, 604, 620, 635, 642, 707, 745, 757, 770, 796, 815, 829, 851, 854, 878, 889, 900, 920, 956, 960, 964, 974, 987, 995, 999, 1009, 1026, 1038, 1045, 1068, 1072, 1089, 1098, 1110, 1111, 1121, 1129, 1142, 1168, 1179, 1190, 1196, 1214, 1238, 1242, 1255, 1259, 1280, 1286, 1300, 1309, 1319, 1339, 1346, 1355, 1356, 1368, 1371, 1373, 1380, 1390, 1392, 1400, 1410, 1415, 1418, 1428, 1469, 1473, 1480, 1484, 1486, 1489, 1491, 1494, 1498, 1502, 1512, 1601, 1628, 2976, 2992, 3005, 3009, 3012, 3016, 3029, 3031, 3034, 3037, 3038, 3041, 3042, 3054, 3066, 3071, 3073, 3077, 3080, 3087, 3094, 3125, 3143, 3185, 3194, 3211
Zero-point energy: 255.6 kcal/mol
Entropy at 298.15 K (vibrations below 60 cm^-1 counted as 60): 587.2 J/(mol K)
Rotational constants (GHz): 0.759, 0.127, 0.125

46
C17H26N2S
C 3.287 -3.433 2.891
S 2.877 -1.813 2.223
C 3.114 -2.163 0.450
C 1.996 -3.016 -0.144
C 0.700 -2.226 -0.269
C 0.888 -0.983 -1.141
C -0.442 -0.281 -1.437
C -1.222 0.202 -0.210
C -0.876 1.612 0.281
C -1.595 2.696 -0.535
C -3.085 2.662 -0.376
C -3.935 2.198 -1.384
C -5.287 2.185 -1.129
C -5.696 2.637 0.123
N -4.855 3.071 1.057
N -3.548 3.083 0.805
C 0.624 1.923 0.281
C 1.554 0.764 0.648
C 1.979 -0.064 -0.573
C 3.268 -0.867 -0.347
H 4.293 -3.727 2.596
H 2.573 -4.190 2.575
H 3.248 -3.347 3.974
H 4.060 -2.708 0.394
H 1.842 -3.915 0.455
H 2.318 -3.348 -1.137
H 0.369 -1.949 0.733
H -0.082 -2.857 -0.699
H 1.268 -1.340 -2.108
H -1.064 -0.992 -1.988
H -0.263 0.556 -2.121
H -1.078 -0.503 0.608
H -2.292 0.169 -0.428
H -1.244 1.699 1.306
H -1.337 2.588 -1.592
H -1.238 3.673 -0.206
H -3.527 1.865 -2.329
H -6.007 1.843 -1.857
H -6.740 2.658 0.403
H 0.912 2.292 -0.709
H 0.786 2.757 0.966
H 1.098 0.136 1.416
H 2.461 1.174 1.098
H 2.219 0.667 -1.354
H 3.655 -1.157 -1.329
H 4.024 -0.232 0.120

**CS[C@H]1CC[C@H]2CC[C@@H](Cc3cccnn3)CC[C@H]2C1, C17H26N2S**

Harmonic vibrations (cm^-1): 20, 31, 46, 56, 63, 107, 122, 135, 170, 191, 196, 224, 229, 284, 286, 331, 339, 352, 367, 377, 390, 399, 432, 459, 482, 508, 525, 604, 622, 638, 644, 733, 746, 768, 780, 791, 814, 826, 843, 872, 883, 901, 920, 940, 945, 957, 966, 973, 986, 989, 998, 1003, 1009, 1036, 1061, 1068, 1076, 1083, 1099, 1110, 1114, 1121, 1141, 1150, 1163, 1176, 1182, 1208, 1217, 1224, 1232, 1251, 1260, 1275, 1288, 1294, 1306, 1320, 1331, 1340, 1356, 1362, 1370, 1374, 1378, 1379, 1387, 1394, 1396, 1403, 1406, 1418, 1427, 1470, 1476, 1482, 1484, 1490, 1491, 1493, 1497, 1501, 1501, 1510, 1601, 1627, 2994, 3005, 3010, 3014, 3014, 3023, 3025, 3028, 3031, 3032, 3042, 3045, 3048, 3056, 3063, 3064, 3067, 3070, 3070, 3084, 3092, 3129, 3144, 3188, 3195, 3212
Zero-point energy: 255.6 kcal/mol
Entropy at 298.15 K (vibrations below 60 cm^-1 counted as 60): 588.2 J/(mol K)
Rotational constants (GHz): 0.656, 0.139, 0.123

46
C17H26N2S
C 2.370 2.960 -4.632
S 0.880 2.399 -3.790
C 1.598 1.243 -2.593
C 2.465 1.918 -1.539
C 2.989 0.874 -0.560
C 1.866 0.119 0.157
C 1.143 0.978 1.205
C 0.788 0.180 2.461
C -0.327 -0.858 2.312
C -1.698 -0.162 2.316
C -2.845 -1.121 2.178
C -3.716 -1.093 1.085
C -4.722 -2.032 1.044
C -4.786 -2.936 2.101
N -3.940 -2.924 3.127
N -2.970 -2.014 3.164
C -0.153 -1.814 1.122
C -0.320 -1.182 -0.262
C 0.918 -0.511 -0.873
C 0.450 0.505 -1.919
H 3.000 3.560 -3.981
H 2.933 2.112 -5.016
H 2.046 3.574 -5.469
H 2.206 0.528 -3.158
H 1.862 2.667 -1.018
H 3.299 2.445 -2.005
H 3.642 1.342 0.179
H 3.602 0.154 -1.112
H 2.344 -0.701 0.702
H 1.797 1.802 1.502
H 0.250 1.446 0.781
H 0.504 0.869 3.261
H 1.696 -0.327 2.800
H -0.312 -1.481 3.209
H -1.761 0.589 1.527
H -1.802 0.364 3.266
H -3.592 -0.354 0.306
H -5.434 -2.076 0.233
H -5.544 -3.705 2.142
H 0.820 -2.306 1.197
H -0.894 -2.609 1.231
H -0.668 -1.943 -0.964
H -1.125 -0.444 -0.218
H 1.499 -1.279 -1.396
H -0.197 1.245 -1.435
H -0.163 -0.003 -2.668

**CS[C@H]1CC[C@H]2CC[C@@H](Cc3cccnn3)CC[C@@H]2C1, C17H26N2S**

Harmonic vibrations (cm^-1): 22, 27, 41, 45, 66, 80, 112, 146, 170, 194, 206, 221, 243, 244, 286, 318, 343, 346, 359, 374, 378, 400, 438, 469, 483, 510, 548, 553, 604, 631, 643, 730, 740, 749, 767, 791, 817, 831, 848, 853, 884, 900, 929, 945, 957, 958, 973, 976, 983, 991, 1009, 1023, 1031, 1044, 1058, 1066, 1080, 1090, 1097, 1105, 1115, 1126, 1131, 1153, 1166, 1177, 1182, 1194, 1216, 1232, 1243, 1250, 1264, 1276, 1296, 1300, 1306, 1319, 1325, 1343, 1351, 1356, 1365, 1372, 1376, 1383, 1384, 1389, 1397, 1404, 1410, 1411, 1430, 1470, 1473, 1480, 1483, 1485, 1490, 1491, 1494, 1499, 1504, 1506, 1599, 1631, 2961, 2990, 2998, 3008, 3011, 3013, 3015, 3020, 3028, 3032, 3033, 3039, 3042, 3055, 3060, 3064, 3071, 3072, 3076, 3077, 3095, 3126, 3143, 3184, 3193, 3211
Zero-point energy: 255.3 kcal/mol
Entropy at 298.15 K (vibrations below 60 cm^-1 counted as 60): 591.1 J/(mol K)
Rotational constants (GHz): 0.963, 0.113, 0.108

46
C17H26N2S
C -1.197 4.834 3.620
S -1.244 3.950 2.053
C 0.512 3.485 1.916
C 0.924 2.395 2.902
C 0.303 1.047 2.559
C 0.618 0.618 1.126
C 0.079 -0.787 0.849
C 0.686 -1.446 -0.393
C -0.050 -1.177 -1.711
C -1.215 -2.160 -1.911
C -0.759 -3.571 -2.122
C -0.168 -3.964 -3.330
C 0.248 -5.268 -3.444
C 0.049 -6.094 -2.338
N -0.512 -5.682 -1.208
N -0.917 -4.414 -1.101
C -0.585 0.250 -1.848
C 0.333 1.357 -1.329
C 0.123 1.690 0.149
C 0.779 3.030 0.483
H -0.472 5.645 3.580
H -2.188 5.255 3.776
H -0.966 4.170 4.449
H 1.077 4.398 2.114
H 2.015 2.308 2.860
H 0.672 2.687 3.923
H -0.782 1.102 2.686
H 0.669 0.289 3.255
H 1.712 0.569 1.026
H 0.312 -1.407 1.717
H -1.013 -0.761 0.785
H 1.721 -1.109 -0.485
H 0.733 -2.526 -0.242
H 0.666 -1.345 -2.523
H -1.869 -2.136 -1.039
H -1.801 -1.841 -2.777
H -0.055 -3.254 -4.137
H 0.708 -5.649 -4.344
H 0.345 -7.133 -2.348
H -0.809 0.421 -2.903
H -1.543 0.324 -1.325
H 0.135 2.268 -1.899
H 1.383 1.105 -1.512
H -0.959 1.797 0.302
H 1.863 2.932 0.352
H 0.438 3.797 -0.214

**OCC[C@H](O)c1cccs1, C7H10O2S**

Harmonic vibrations (cm^-1): 30, 52, 103, 152, 207, 272, 284, 325, 366, 452, 496, 512, 537, 605, 655, 697, 716, 771, 837, 852, 875, 917, 923, 968, 1058, 1087, 1096, 1100, 1114, 1190, 1219, 1242, 1257, 1312, 1333, 1357, 1394, 1401, 1428, 1459, 1469, 1483, 1519, 1579, 2985, 3002, 3045, 3096, 3098, 3206, 3225, 3254, 3799, 3834
Zero-point energy: 101.9 kcal/mol
Entropy at 298.15 K (vibrations below 60 cm^-1 counted as 60): 416.6 J/(mol K)
Rotational constants (GHz): 2.932, 0.602, 0.570

20
C7H10O2S
O 2.704 0.199 -2.245
C 2.391 1.047 -1.158
C 0.932 0.965 -0.734
C 0.610 -0.297 0.051
O 0.954 -1.407 -0.785
C -0.818 -0.367 0.494
C -1.301 -0.263 1.769
C -2.720 -0.333 1.833
C -3.282 -0.498 0.600
S -2.101 -0.562 -0.638
H 2.352 -0.669 -2.028
H 2.619 2.059 -1.489
H 3.034 0.829 -0.297
H 0.688 1.819 -0.099
H 0.294 1.015 -1.618
H 1.231 -0.314 0.955
H 0.689 -2.215 -0.341
H -0.659 -0.137 2.629
H -3.291 -0.274 2.746
H -4.326 -0.597 0.354

**COc1ccc(CC(=O)N=[N+]=[N-])cc1, C9H9N3O2**

Harmonic vibrations (cm^-1): 15, 29, 49, 83, 120, 156, 170, 224, 260, 311, 345, 406, 422, 428, 502, 524, 530, 586, 637, 649, 709, 740, 798, 827, 840, 868, 884, 953, 965, 975, 1032, 1082, 1106, 1135, 1183, 1197, 1201, 1213, 1227, 1264, 1294, 1322, 1336, 1354, 1457, 1479, 1481, 1507, 1518, 1555, 1631, 1664, 1769, 2210, 3023, 3078, 3092, 3141, 3160, 3179, 3182, 3208, 3221
Zero-point energy: 109.4 kcal/mol
Entropy at 298.15 K (vibrations below 60 cm^-1 counted as 60): 474.6 J/(mol K)
Rotational constants (GHz): 1.522, 0.314, 0.306

23
C9H9N3O2
C -1.539 -1.626 -3.394
O -1.067 -2.175 -2.179
C -0.412 -1.334 -1.337
C 0.032 -1.898 -0.140
C 0.712 -1.122 0.782
C 0.970 0.227 0.532
C 1.683 1.087 1.549
C 0.681 1.945 2.274
O 0.419 3.088 2.000
N 0.032 1.213 3.313
N -0.862 1.888 3.867
N -1.680 2.424 4.419
C 0.520 0.778 -0.661
C -0.168 0.011 -1.599
H -2.251 -0.819 -3.211
H -2.036 -2.437 -3.915
H -0.715 -1.251 -4.004
H -0.166 -2.944 0.045
H 1.047 -1.567 1.709
H 2.208 0.460 2.267
H 2.391 1.756 1.064
H 0.701 1.825 -0.867
H -0.500 0.471 -2.517